Computed isomers (gas phase, 298.15 K)

C6H8N2O3S (±2 kJ/mol):

isomer: enthalpy above the lowest of these (kJ/mol)
CC(=O)N[C@@H]1C(=O)NC(=O)[C@@H]1S: 0.0
CS(=O)(=O)c1nccc(CO)n1: 215.5
CS(=O)(=O)c1n[nH]c2c1CCO2: 313.9

C19H31N3 (±1.3 kJ/mol):

CC(C)N1CNC[C@@H]2C[C@H](Cc3cccc(N)c3)CCC[C@@H]21: 0.0
CC(C)N1CNC[C@@H]2C[C@H](Cc3cccc(N)c3)CCC[C@H]21: 5.2
CC(C)N1CNC[C@@H]2C[C@@H](Cc3cccc(N)c3)CCC[C@H]21: 10.7
CC(C)N1CNC[C@@H]2C[C@@H](Cc3cccc(N)c3)CCC[C@@H]21: 11.3

C3H8BBr (±1 kJ/mol):

CB(C)CBr: 0.0
CCBCBr: 56.9

C12H14OS (±1 kJ/mol):

CSCC(=O)/C=C/c1ccc(C)cc1: 0.0
CSCC(=O)/C=C\c1ccc(C)cc1: 19.1

C12H14N3OPS (±1.2 kJ/mol):

CP(C)[C@@H]1N[C@@H](S)Oc2ccc3ccnnc3c21: 0.0
CP(C)[C@@H]1N[C@H](S)Oc2ccc3ccnnc3c21: 13.8

C10H13NO2 (±1 kJ/mol):

C=C[C@@H](C#N)C[C@H](C=C)C(=O)OC: 0.0
C=C[C@@H](C#N)C[C@@H](C=C)C(=O)OC: 2.9

C11H14 (±2 kJ/mol):

C/C=C/c1cccc(CC)c1: 0.0
CC/C=C/c1cccc(C)c1: 0.9
C=C(C)CCc1ccccc1: 14.0
C=CC[C@@H](C)c1ccccc1: 23.0
C=CCCCc1ccccc1: 25.9
C[C@@H](c1ccccc1)C1CC1: 48.7

C15H29N3O2S (±1.3 kJ/mol):

CO[C@@H]1CCCC[C@@H](NC(=O)[C@@H]2CCCSC2)[C@@H](CN)N1: 0.0
CO[C@@H]1CCCC[C@@H](NC(=O)[C@H]2CCCSC2)[C@@H](CN)N1: 15.5
CO[C@@H]1CCCC[C@H](NC(=O)[C@@H]2CCCSC2)[C@@H](CN)N1: 25.0
CO[C@@H]1CCCC[C@@H](NC(=O)[C@@H]2CCCSC2)[C@H](CN)N1: 26.0